Calculated conformers (isolated molecules, atoms numbered as in the SMILES, hydrogens last, machine-learned potential, ±0.4 kJ/mol)

**C[C@H]1Cc2nnc3ccccc3c2CN1**

conformer: shape, energy above the lowest (kJ/mol)
- 1: differs in other angles, 0.0
- 2: differs in other angles, 5.4

**C[C@H]1Cc2nonc2C[C@@H]1F**

- 1: differs in other angles, 0.0
- 2: differs in other angles, 1.4

**C[C@H]1Cc2ocnc2[C@]1(C)O**

- 1: C8-C9-O11-H22 66°, 0.0
- 2: C8-C9-O11-H22 59°, 1.3
- 3: C8-C9-O11-H22 161°, 7.3
- 4: C8-C9-O11-H22 171°, 8.4

**C[C@H]1Cc2ocnc2[C@@]1(C)O**

- 1: C8-C9-O11-H22 -59°, 0.0
- 2: C8-C9-O11-H22 -57°, 6.3
- 3: C8-C9-O11-H22 -164°, 12.7